## Proton affinities (computed, gas phase, 298.15 K, machine-learned potential, ±0.5 kcal/mol)

### CC(=O)C#N

ion formed,atom,proton affinity (kcal/mol)
CC(=O)C#[NH+],N,176.5
CC(=[OH+])C#N,O,169.1

### CC(C)C1CCC(=O)C(S(C)(=O)=O)C1

ion formed,atom,proton affinity (kcal/mol)
CC(C)C1CCC(=[OH+])C(S(C)(=O)=O)C1,O,203.6
CC(C)C1CCC(=O)C(S(C)(=O)=[OH+])C1,O,203.0

### CCN1CCC(CN)CC1=O

ion formed,atom,proton affinity (kcal/mol)
CCN1CCC(CN)CC1=[OH+],O,226.9
CCN1CCC(C[NH3+])CC1=O,N,226.6

### CS(=O)(=O)c1ccc2cc(C=O)oc2c1

ion formed,atom,proton affinity (kcal/mol)
CS(=O)(=O)c1ccc2cc(C=[OH+])oc2c1,O,198.7
CS(=O)(=[OH+])c1ccc2cc(C=O)oc2c1,O,196.1

### Cc1nnn(CN)n1

ion formed,atom,proton affinity (kcal/mol)
Cc1nn(CN)n[nH+]1,N,213.7
Cc1n[nH+]n(CN)n1,N,204.2
Cc1nnn(CN)[nH+]1,N,203.6
Cc1nnn(C[NH3+])n1,N,202.0

### O=C(NCO)c1ccccc1

ion formed,atom,proton affinity (kcal/mol)
OCNC(=[OH+])c1ccccc1,O,211.5